Acidities, calculated (isolated molecules, 298.15 K, ±2 kJ/mol):

C#CCN(CC#N)C(=O)O

ion formed,atom,deprotonation enthalpy (kJ/mol)
C#CCN(CC#N)C(=O)[O-],O,1378.2
[C-]#CCN(CC#N)C(=O)O,C,1491.5
C#CCN([CH-]C#N)C(=O)O,C,1504.8

COCN(C)C(=O)CC1CC1

ion formed,atom,deprotonation enthalpy (kJ/mol)
COCN(C)C(=O)[CH-]C1CC1,C,1537.4

CSc1cccc(OCC(=O)O)c1

ion formed,atom,deprotonation enthalpy (kJ/mol)
CSc1cccc(OCC(=O)[O-])c1,O,1389.9
CSc1cccc(O[CH-]C(=O)O)c1,C,1498.1